**Bond dissociation enthalpy by substituent, calculated (isolated molecules, 298.15 K, from a machine-learned potential, ±2 kJ/mol)**

| substituent | molecule | product | bond dissociation enthalpy (kJ/mol) |
| --- | --- | --- | --- |
| amino | CC(=O)OCC(O)CN | CC(=O)OCC(O)[CH]N + [H] | 383 |
| mercapto | CC(=O)OCC(O)CS | CC(=O)OCC(O)[CH]S + [H] | 396 |
| cyano | CC(=O)OCC(O)CC#N | CC(=O)OCC(O)[CH]C#N + [H] | 397 |
| methoxycarbonyl | COC(=O)CC(O)COC(C)=O | COC(=O)[CH]C(O)COC(C)=O + [H] | 399 |
| carboxy | CC(=O)OCC(O)CC(=O)O | CC(=O)OCC(O)[CH]C(=O)O + [H] | 401 |
| methoxy | COCC(O)COC(C)=O | CO[CH]C(O)COC(C)=O + [H] | 403 |
| methyl | CCC(O)COC(C)=O | C[CH]C(O)COC(C)=O + [H] | 419 |
| bromo | CC(=O)OCC(O)CBr | CC(=O)OCC(O)[CH]Br + [H] | 419 |
| ethyl | CCCC(O)COC(C)=O | CC[CH]C(O)COC(C)=O + [H] | 420 |
| dimethoxyphosphoryl | COP(=O)(CC(O)COC(C)=O)OC | COP(=O)([CH]C(O)COC(C)=O)OC + [H] | 422 |
| H | CC(=O)OCC(C)O | [CH2]C(O)COC(C)=O + [H] | 431 |
| trifluoromethyl | CC(=O)OCC(O)CC(F)(F)F | CC(=O)OCC(O)[CH]C(F)(F)F + [H] | 431 |